Electron affinities of radicals (computed, gas phase, 298.15 K, machine-learned potential, ±0.02 eV)

radical: anion | electron affinity (eV)
[NH]c1ccc2ccoc2c1: [NH-]c1ccc2ccoc2c1 | 1.677
[NH]c1ccc2cc([N+](=O)[O-])oc2c1: [NH-]c1ccc2cc([N+](=O)[O-])oc2c1 | 2.655
O=C(O)c1cc2ccc([S])cc2o1: O=C(O)c1cc2ccc([S-])cc2o1 | 2.830
[O]c1ccc2cc(C(=O)O)oc2c1: O=C(O)c1cc2ccc([O-])cc2o1 | 2.839
[O]C(=O)c1cc2ccc(O)cc2o1: O=C([O-])c1cc2ccc(O)cc2o1 | 3.854
[O]C(=O)c1cc2ccc(-c3ccccc3)cc2o1: O=C([O-])c1cc2ccc(-c3ccccc3)cc2o1 | 3.926
[O]C(=O)c1cc2ccc(S)cc2o1: O=C([O-])c1cc2ccc(S)cc2o1 | 3.975
[O]C(=O)c1cc2ccc(Cl)cc2o1: O=C([O-])c1cc2ccc(Cl)cc2o1 | 4.034
[O]C(=O)c1cc2ccc(C(F)(F)F)cc2o1: O=C([O-])c1cc2ccc(C(F)(F)F)cc2o1 | 4.151
[O]C(=O)c1cc2ccc([N+](=O)[O-])cc2o1: O=C([O-])c1cc2ccc([N+](=O)[O-])cc2o1 | 4.307